Bond dissociation enthalpies (computed, isolated molecules, 298.15 K, some bonds left out, from a machine-learned potential, ±0.6 kcal/mol):

**O=C1CC1OC(F)(F)F**

bond	radicals formed	bond dissociation enthalpy (kcal/mol)
C-F	O=C1CC1O[C](F)F + fluorine atom, [F]	128.1
C-H	O=C1C[C]1OC(F)(F)F + hydrogen atom, [H]	96.0

**CC(=O)NC(N)C(=O)NCN(C)C**

bond	radicals formed	bond dissociation enthalpy (kcal/mol)
N-H	CC(=O)NC(N)C(=O)[N]CN(C)C + hydrogen atom, [H]	111.2
N-H	CC(=O)[N]C(N)C(=O)NCN(C)C + hydrogen atom, [H]	109.5
C-N	CC(=O)NC(N)[C]=O + CN(C)C[NH]	104.8
N-H	CC(=O)NC([NH])C(=O)NCN(C)C + hydrogen atom, [H]	103.3
C-N	acetyl radical, C[C]=O + CN(C)CNC(=O)C([NH])N	98.4
C-H	[CH2]C(=O)NC(N)C(=O)NCN(C)C + hydrogen atom, [H]	98.2
C-N	CC(=O)NC(N)C([NH])=O + [CH2]N(C)C	95.2
C-H	[CH2]N(C)CNC(=O)C(N)NC(C)=O + hydrogen atom, [H]	94.1
C-H	CC(=O)NC(N)C(=O)N[CH]N(C)C + hydrogen atom, [H]	92.4
C-C	methyl radical, [CH3] + CN(C)CNC(=O)C(N)N[C]=O	89.3
C-C	CC(=O)N[CH]N + CN(C)CN[C]=O	86.2
C-N	CC([NH])=O + CN(C)CNC(=O)[CH]N	86.1
C-H	CC(=O)N[C](N)C(=O)NCN(C)C + hydrogen atom, [H]	83.0
C-N	C[N]CNC(=O)C(N)NC(C)=O + methyl radical, [CH3]	80.4
C-N	CC(=O)N[CH]C(=O)NCN(C)C + amino radical, [NH2]	78.3
C-N	[CH2]NC(=O)C(N)NC(C)=O + C[N]C	75.6

**COC(=O)CC(N)(O)c1ccc(C(F)(F)F)cc1**

bond	radicals formed	bond dissociation enthalpy (kcal/mol)
C-F	COC(=O)CC(N)(O)c1ccc([C](F)F)cc1 + fluorine atom, [F]	119.5
C-H	COC(=O)CC(N)(O)c1c[c]c(C(F)(F)F)cc1 + hydrogen atom, [H]	114.0
C-H	COC(=O)CC(N)(O)c1[c]cc(C(F)(F)F)cc1 + hydrogen atom, [H]	113.7
C-C	COC(=O)CC(N)(O)c1cc[c]cc1 + F[C](F)F	111.0
O-H	COC(=O)CC(N)([O])c1ccc(C(F)(F)F)cc1 + hydrogen atom, [H]	107.5
N-H	COC(=O)CC([NH])(O)c1ccc(C(F)(F)F)cc1 + hydrogen atom, [H]	103.4
C-O	methoxy radical, C[O] + NC(O)(C[C]=O)c1ccc(C(F)(F)F)cc1	102.2
C-H	[CH2]OC(=O)CC(N)(O)c1ccc(C(F)(F)F)cc1 + hydrogen atom, [H]	100.0
C-C	COC(=O)C[C](N)O + FC(F)(F)c1cc[c]cc1	99.5
C-C	CO[C]=O + [CH2]C(N)(O)c1ccc(C(F)(F)F)cc1	97.4
C-H	COC(=O)[CH]C(N)(O)c1ccc(C(F)(F)F)cc1 + hydrogen atom, [H]	97.3
C-O	methyl radical, [CH3] + NC(O)(CC([O])=O)c1ccc(C(F)(F)F)cc1	90.5
C-O	COC(=O)C[C](N)c1ccc(C(F)(F)F)cc1 + hydroxyl radical, [OH]	84.7
C-N	COC(=O)C[C](O)c1ccc(C(F)(F)F)cc1 + amino radical, [NH2]	77.1
C-C	[CH2]C(=O)OC + N[C](O)c1ccc(C(F)(F)F)cc1	72.2

**CC(=O)C1CCCC(C(=O)O)O1**

bond	radicals formed	bond dissociation enthalpy (kcal/mol)
O-H	CC(=O)C1CCCC(C([O])=O)O1 + hydrogen atom, [H]	110.5
C-O	CC(=O)C1CCCC([C]=O)O1 + hydroxyl radical, [OH]	108.8
C-H	CC(=O)C1CC[CH]C(C(=O)O)O1 + hydrogen atom, [H]	100.5
C-H	CC(=O)C1[CH]CCC(C(=O)O)O1 + hydrogen atom, [H]	100.5
C-H	CC(=O)C1C[CH]CC(C(=O)O)O1 + hydrogen atom, [H]	99.6
C-H	[CH2]C(=O)C1CCCC(C(=O)O)O1 + hydrogen atom, [H]	96.0
C-C	CC(=O)C1CCC[CH]O1 + O=[C]O	87.8
C-C	methyl radical, [CH3] + O=[C]C1CCCC(C(=O)O)O1	86.3
C-C	acetyl radical, C[C]=O + O=C(O)C1CCC[CH]O1	80.2

**CP(C)CC(=O)CC(O)Cc1ccccc1**

bond	radicals formed	bond dissociation enthalpy (kcal/mol)
C-H	CP(C)CC(=O)CC(O)Cc1cc[c]cc1 + hydrogen atom, [H]	112.9
C-H	CP(C)CC(=O)CC(O)Cc1c[c]ccc1 + hydrogen atom, [H]	112.5
C-H	CP(C)CC(=O)CC(O)Cc1[c]cccc1 + hydrogen atom, [H]	112.5
O-H	CP(C)CC(=O)CC([O])Cc1ccccc1 + hydrogen atom, [H]	108.6
C-C	[CH2]C(O)CC(=O)CP(C)C + phenyl radical, [c]1ccccc1	104.4
C-H	[CH2]P(C)CC(=O)CC(O)Cc1ccccc1 + hydrogen atom, [H]	99.5
C-O	CP(C)CC(=O)C[CH]Cc1ccccc1 + hydroxyl radical, [OH]	97.7
C-H	CP(C)CC(=O)[CH]C(O)Cc1ccccc1 + hydrogen atom, [H]	94.1
C-H	CP(C)CC(=O)C[C](O)Cc1ccccc1 + hydrogen atom, [H]	93.5
C-H	CP(C)CC(=O)CC(O)[CH]c1ccccc1 + hydrogen atom, [H]	89.5
C-H	CP(C)[CH]C(=O)CC(O)Cc1ccccc1 + hydrogen atom, [H]	88.6
C-C	CP(C)C[C]=O + [CH2]C(O)Cc1ccccc1	86.6
C-C	[CH2]C(=O)CP(C)C + O[CH]Cc1ccccc1	83.8
C-C	[CH2]P(C)C + O=[C]CC(O)Cc1ccccc1	81.6
C-P	methyl radical, [CH3] + C[P]CC(=O)CC(O)Cc1ccccc1	75.6
C-C	CP(C)CC(=O)C[CH]O + benzyl radical, [CH2]c1ccccc1	75.2
C-P	C[P]C + [CH2]C(=O)CC(O)Cc1ccccc1	68.8

**COc1cnc(CN)c(C=NO)c1**

bond	radicals formed	bond dissociation enthalpy (kcal/mol)
C-H	COc1[c]c(C=NO)c(CN)nc1 + hydrogen atom, [H]	113.4
C-C	COc1c[c]c(CN)nc1 + [CH]=NO	111.0
C-H	COc1[c]nc(CN)c(C=NO)c1 + hydrogen atom, [H]	106.4
C-H	COc1cnc(CN)c([C]=NO)c1 + hydrogen atom, [H]	102.7
C-O	methoxy radical, C[O] + NCc1nc[c]cc1C=NO	102.0
N-H	COc1cnc(C[NH])c(C=NO)c1 + hydrogen atom, [H]	100.5
C-H	[CH2]Oc1cnc(CN)c(C=NO)c1 + hydrogen atom, [H]	98.1
C-C	COc1cn[c]c(C=NO)c1 + [CH2]N	92.2
O-H	COc1cnc(CN)c(C=N[O])c1 + hydrogen atom, [H]	82.5
C-H	COc1cnc([CH]N)c(C=NO)c1 + hydrogen atom, [H]	77.3
C-N	[CH2]c1ncc(OC)cc1C=NO + amino radical, [NH2]	73.8
C-O	methyl radical, [CH3] + NCc1ncc([O])cc1C=NO	66.5
N-O	COc1cnc(CN)c(C=[N])c1 + hydroxyl radical, [OH]	62.6

**Cc1ccc(N(C)C)cc1**

bond	radicals formed	bond dissociation enthalpy (kcal/mol)
C-H	Cc1[c]cc(N(C)C)cc1 + hydrogen atom, [H]	111.9
C-H	Cc1c[c]c(N(C)C)cc1 + hydrogen atom, [H]	111.0
C-C	methyl radical, [CH3] + CN(C)c1cc[c]cc1	103.7
C-N	Cc1cc[c]cc1 + C[N]C	94.0
C-H	[CH2]N(C)c1ccc(C)cc1 + hydrogen atom, [H]	89.9
C-H	[CH2]c1ccc(N(C)C)cc1 + hydrogen atom, [H]	88.1
C-N	C[N]c1ccc(C)cc1 + methyl radical, [CH3]	68.6

**CC[Si](C)(CNC)c1ncns1**

bond	radicals formed	bond dissociation enthalpy (kcal/mol)
C-H	CC[Si](C)(CNC)c1n[c]ns1 + hydrogen atom, [H]	112.9
C-Si	CC[Si](C)CNC + [c]1ncns1	109.1
C-H	[CH2][Si](CC)(CNC)c1ncns1 + hydrogen atom, [H]	101.4
C-H	[CH2]C[Si](C)(CNC)c1ncns1 + hydrogen atom, [H]	98.8
C-H	C[CH][Si](C)(CNC)c1ncns1 + hydrogen atom, [H]	97.1
C-H	[CH2]NC[Si](C)(CC)c1ncns1 + hydrogen atom, [H]	93.3
N-H	CC[Si](C)(C[N]C)c1ncns1 + hydrogen atom, [H]	91.9
C-Si	CC[Si](CNC)c1ncns1 + methyl radical, [CH3]	91.5
C-Si	ethyl radical, [CH2]C + CNC[Si](C)c1ncns1	88.2
C-C	methyl radical, [CH3] + [CH2][Si](C)(CNC)c1ncns1	86.8
C-H	CC[Si](C)([CH]NC)c1ncns1 + hydrogen atom, [H]	84.0
C-Si	CC[Si](C)c1ncns1 + [CH2]NC	80.6
C-N	[CH2][Si](C)(CC)c1ncns1 + C[NH]	78.9
C-N	CC[Si](C)(C[NH])c1ncns1 + methyl radical, [CH3]	78.4